Reaction energies, computed (isolated molecules, 298.15 K, ±4 kJ/mol)

reaction                                                                                                            type                                                             heat of reaction (kJ/mol)
CCCc1cc(C(F)(F)F)oc1C1CC1 -> FC(F)(F)c1cc(C2CC2)c(C2CC2)o1 + hydrogen, [H][H]                                       reverse of the opening of the three-membered ring with hydrogen  151
Cc1cc(C2CC2)c(C2CC2)o1 + fluoroform, FC(F)F -> FC(F)(F)c1cc(C2CC2)c(C2CC2)o1 + methane, C                           reverse of the exchange of groups with methane                   -7
O=[N+]([O-])c1c(C(F)(F)F)oc(C2CC2)c1C1CC1 + water, O -> FC(F)(F)c1cc(C2CC2)c(C2CC2)o1 + nitric acid, O[N+](=O)[O-]  reverse of the nitration of the aromatic ring with nitric acid   92
FC(F)(F)c1cc(C2(Cl)CC2)c(C2CC2)o1 + hydrogen chloride, Cl -> FC(F)(F)c1cc(C2CC2)c(C2CC2)o1 + chlorine, ClCl         reverse of the chlorination of a saturated carbon                121
N#Cc1ccc(C(=O)O)o1 + carbon dioxide, O=C=O -> N#Cc1cc(C(=O)O)c(C(=O)O)o1                                            reverse of the loss of carbon dioxide                            31
hydrogen cyanide, C#N + Cc1cc(C(=O)O)c(C(=O)O)o1 -> N#Cc1cc(C(=O)O)c(C(=O)O)o1 + methane, C                         reverse of the exchange of groups with methane                   4
N#Cc1cc(C(=O)O)co1 + carbon dioxide, O=C=O -> N#Cc1cc(C(=O)O)c(C(=O)O)o1                                            reverse of the loss of carbon dioxide                            37
NC(=O)c1cc(C(=O)O)c(C(=O)O)o1 -> N#Cc1cc(C(=O)O)c(C(=O)O)o1 + water, O                                              reverse of the addition of water to the C≡N bond                 88
hydrogen cyanide, C#N + Cc1cc(N)c(Cc2ccccc2)o1 -> N#Cc1cc(N)c(Cc2ccccc2)o1 + methane, C                             reverse of the exchange of groups with methane                   -23
N#Cc1cc(N)c(Cc2cccc(Cl)c2)o1 + hydrogen chloride, Cl -> N#Cc1cc(N)c(Cc2ccccc2)o1 + chlorine, ClCl                   reverse of the chlorination of the aromatic ring                 122
NC(=O)c1cc(N)c(Cc2ccccc2)o1 -> N#Cc1cc(N)c(Cc2ccccc2)o1 + water, O                                                  reverse of the addition of water to the C≡N bond                 90
N#Cc1cc(N)c(Cc2ccc(Cl)cc2)o1 + hydrogen chloride, Cl -> N#Cc1cc(N)c(Cc2ccccc2)o1 + chlorine, ClCl                   reverse of the chlorination of the aromatic ring                 121